Conformers, calculated (isolated molecules, atoms numbered as in the SMILES, hydrogens last, ±0.4 kJ/mol)

Clc1ccc(/C=C/C=N/C2CC2)cc1:

conformer: shape | energy above the lowest (kJ/mol)
- 1: C4-C5-C6-C7 -180°; C6-C7-C8-N9 179°; C8-N9-C10-C11 -147° | 0.0
- 2: C4-C5-C6-C7 2°; C6-C7-C8-N9 -1°; C8-N9-C10-C11 -147° | 10.9
- 3: C4-C5-C6-C7 172°; C6-C7-C8-N9 -8°; C8-N9-C10-C11 -47° | 25.9

Clc1ccc(/C=C/C=N\C2CC2)cc1:

- 1: C4-C5-C6-C7 7°; C6-C7-C8-N9 -179°; C8-N9-C10-C11 147° | 0.0
- 2: C4-C5-C6-C7 178°; C6-C7-C8-N9 -179°; C8-N9-C10-C11 37° | 21.9

Clc1ccc(/C=C\C=N/C2CC2)cc1:

- 1: C4-C5-C6-C7 36°; C6-C7-C8-N9 -165°; C8-N9-C10-C11 154° | 0.0
- 2: C4-C5-C6-C7 34°; C6-C7-C8-N9 -162°; C8-N9-C10-C11 -144° | 0.0
- 3: C4-C5-C6-C7 -35°; C6-C7-C8-N9 -53°; C8-N9-C10-C11 -157° | 4.8

Cl/C=C/C=C\c1ccncc1:

- 1: C2-C3-C4-C5 176°; C4-C5-C6-C7 -41° | 0.0
- 2: C2-C3-C4-C5 -41°; C4-C5-C6-C7 139° | 15.3

N#CCCOCc1ccc([N+](=O)[O-])cc1:

- 1: C2-C3-C4-O5 65°; C3-C4-O5-C6 -168°; C4-O5-C6-C7 73°; O5-C6-C7-C8 30°; C9-C10-N11-O12 0° | 0.0
- 2: C2-C3-C4-O5 179°; C3-C4-O5-C6 179°; C4-O5-C6-C7 -70°; O5-C6-C7-C8 -49°; C9-C10-N11-O12 179° | 3.4
- 3: C2-C3-C4-O5 179°; C3-C4-O5-C6 -180°; C4-O5-C6-C7 180°; O5-C6-C7-C8 -174°; C9-C10-N11-O12 -179° | 4.0
- 4: C2-C3-C4-O5 -61°; C3-C4-O5-C6 173°; C4-O5-C6-C7 -171°; O5-C6-C7-C8 36°; C9-C10-N11-O12 -179° | 4.1
- 5: C2-C3-C4-O5 -66°; C3-C4-O5-C6 172°; C4-O5-C6-C7 69°; O5-C6-C7-C8 -134°; C9-C10-N11-O12 -179° | 4.1

C[C@H]1C(=O)N[C@H]1CC(=O)O:

- 1: N5-C6-C7-C8 -66°; C6-C7-C8-O9 6°; C7-C8-O10-H19 -179° | 0.0
- 2: N5-C6-C7-C8 175°; C6-C7-C8-O9 1°; C7-C8-O10-H19 -180° | 4.0
- 3: N5-C6-C7-C8 -77°; C6-C7-C8-O9 -131°; C7-C8-O10-H19 179° | 6.8